Conformers (calculated, isolated molecules, atoms numbered as in the SMILES, hydrogens last, ±0.1 kcal/mol)

**C#C[C@@H]1[C@@H](C(F)F)[C@@H](CC)CC[C@@H]2CCCN[C@]21Oc1cc[nH]n1**

{"conformer": "1", "shape": "C3-C4-C5-F6 -178°; C4-C8-C9-C10 -50°; N17-C18-O19-C20 55°; C18-O19-C20-C21 178°; C12 on C13 equatorial; O19 on C18 axial; C3 on C18 equatorial; hydrogen bond N17-H···N24 2.23 Å", "delta_e_kcal_per_mol": 0.00}
{"conformer": "2", "shape": "C3-C4-C5-F6 -178°; C4-C8-C9-C10 -51°; N17-C18-O19-C20 41°; C18-O19-C20-C21 44°; C12 on C13 equatorial; O19 on C18 axial; C3 on C18 equatorial", "delta_e_kcal_per_mol": 4.30}
{"conformer": "3", "shape": "C3-C4-C5-F6 81°; C4-C8-C9-C10 -62°; N17-C18-O19-C20 56°; C18-O19-C20-C21 -79°", "delta_e_kcal_per_mol": 6.27}
{"conformer": "4", "shape": "C3-C4-C5-F6 -59°; C4-C8-C9-C10 -153°; N17-C18-O19-C20 -55°; C18-O19-C20-C21 63°", "delta_e_kcal_per_mol": 6.57}
{"conformer": "5", "shape": "C3-C4-C5-F6 81°; C4-C8-C9-C10 -160°; N17-C18-O19-C20 56°; C18-O19-C20-C21 -176°", "delta_e_kcal_per_mol": 7.00}

**C#C[C@@H]1[C@@H](C(F)F)[C@H](CC)CC[C@@H]2CCCN[C@]21Oc1cc[nH]n1**

{"conformer": "1", "shape": "C3-C4-C5-F6 67°; C4-C8-C9-C10 174°; N17-C18-O19-C20 46°; C18-O19-C20-C21 -165°; C12 on C13 equatorial; O19 on C18 axial; C3 on C18 equatorial", "delta_e_kcal_per_mol": 0.00}
{"conformer": "2", "shape": "C3-C4-C5-F6 92°; C4-C8-C9-C10 164°; N17-C18-O19-C20 53°; C18-O19-C20-C21 -179°; C12 on C13 equatorial; O19 on C18 axial; C3 on C18 equatorial; hydrogen bond N17-H···N24 2.18 Å", "delta_e_kcal_per_mol": 4.55}
{"conformer": "3", "shape": "C3-C4-C5-F6 66°; C4-C8-C9-C10 66°; N17-C18-O19-C20 57°; C18-O19-C20-C21 -20°; C12 on C13 equatorial; O19 on C18 axial; C3 on C18 equatorial", "delta_e_kcal_per_mol": 4.83}
{"conformer": "4", "shape": "C3-C4-C5-F6 -173°; C4-C8-C9-C10 69°; N17-C18-O19-C20 51°; C18-O19-C20-C21 127°; hydrogen bond N17-H···N24 2.26 Å", "delta_e_kcal_per_mol": 6.65}
{"conformer": "5", "shape": "C3-C4-C5-F6 83°; C4-C8-C9-C10 -63°; N17-C18-O19-C20 50°; C18-O19-C20-C21 -119°; C12 on C13 equatorial; O19 on C18 axial; C3 on C18 equatorial", "delta_e_kcal_per_mol": 8.47}

**C#C[C@@H]1[C@@H](C(N)=O)[C@H]2[C@H](CNC[C@@H](N)O)C[C@H]2N1C#C**

{"conformer": "1", "shape": "C3-C4-C5-N6 -40°; C4-C5-N6-H24 -175°; C8-C9-C10-N11 -43°; C9-C10-N11-C12 164°; C10-N11-C12-C13 -94°; hydrogen bond O15-H···O7 2.02 Å", "delta_e_kcal_per_mol": 0.00}
{"conformer": "2", "shape": "C3-C4-C5-N6 -48°; C4-C5-N6-H24 -177°; C8-C9-C10-N11 58°; C9-C10-N11-C12 155°; C10-N11-C12-C13 75°; hydrogen bond N11-H···O7 2.09 Å", "delta_e_kcal_per_mol": 1.25}
{"conformer": "3", "shape": "C3-C4-C5-N6 -44°; C4-C5-N6-H24 -176°; C8-C9-C10-N11 -47°; C9-C10-N11-C12 -161°; C10-N11-C12-C13 103°; hydrogen bond O15-H···N11 2.26 Å", "delta_e_kcal_per_mol": 1.54}
{"conformer": "4", "shape": "C3-C4-C5-N6 -175°; C4-C5-N6-H24 -171°; C8-C9-C10-N11 68°; C9-C10-N11-C12 -150°; C10-N11-C12-C13 84°; hydrogen bond N6-H···N14 2.28 Å", "delta_e_kcal_per_mol": 2.65}
{"conformer": "5", "shape": "C3-C4-C5-N6 -42°; C4-C5-N6-H24 -6°; C8-C9-C10-N11 177°; C9-C10-N11-C12 77°; C10-N11-C12-C13 172°", "delta_e_kcal_per_mol": 3.14}

**C#C[C@@H]1[C@@H](C(N)=O)[C@H]2[C@H](CNC[C@H](N)O)C[C@H]2N1C#C**

{"conformer": "1", "shape": "C3-C4-C5-N6 -141°; C4-C5-N6-H24 15°; C8-C9-C10-N11 64°; C9-C10-N11-C12 179°; C10-N11-C12-C13 177°", "delta_e_kcal_per_mol": 0.00}
{"conformer": "2", "shape": "C3-C4-C5-N6 173°; C4-C5-N6-H24 -24°; C8-C9-C10-N11 69°; C9-C10-N11-C12 -180°; C10-N11-C12-C13 80°; hydrogen bond O15-H···N11 2.13 Å", "delta_e_kcal_per_mol": 0.62}
{"conformer": "3", "shape": "C3-C4-C5-N6 17°; C4-C5-N6-H24 -23°; C8-C9-C10-N11 65°; C9-C10-N11-C12 -175°; C10-N11-C12-C13 175°; hydrogen bond O15-H···O7 2.00 Å", "delta_e_kcal_per_mol": 0.72}
{"conformer": "4", "shape": "C3-C4-C5-N6 -45°; C4-C5-N6-H24 -176°; C8-C9-C10-N11 -42°; C9-C10-N11-C12 -166°; C10-N11-C12-C13 164°; hydrogen bond O15-H···N11 2.26 Å", "delta_e_kcal_per_mol": 0.87}
{"conformer": "5", "shape": "C3-C4-C5-N6 -83°; C4-C5-N6-H24 172°; C8-C9-C10-N11 82°; C9-C10-N11-C12 -88°; C10-N11-C12-C13 172°; hydrogen bond O15-H···O7 1.94 Å", "delta_e_kcal_per_mol": 2.51}

**C#C[C@@H]1[C@@H](C)[C@@H](C(=O)O)[C@@H](/C(S)=N/c2cnoc2)C[C@H]1S(N)(=O)=O**

{"conformer": "1", "shape": "C4-C6-C7-O8 73°; C6-C7-O9-H32 177°; C6-C10-C11-S12 -162°; C10-C11-S12-H34 -5°; C11-N13-C14-C15 -148°; C2 on C3 equatorial; C5 on C4 equatorial; C7 on C6 axial; C11 on C10 equatorial; S21 on C20 equatorial", "delta_e_kcal_per_mol": 0.00}
{"conformer": "2", "shape": "C4-C6-C7-O8 42°; C6-C7-O9-H32 -178°; C6-C10-C11-S12 -88°; C10-C11-S12-H34 178°; C11-N13-C14-C15 -129°; C2 on C3 equatorial; C5 on C4 equatorial; C7 on C6 axial; C11 on C10 equatorial; S21 on C20 equatorial", "delta_e_kcal_per_mol": 0.01}
{"conformer": "3", "shape": "C4-C6-C7-O8 80°; C6-C7-O9-H32 178°; C6-C10-C11-S12 -177°; C10-C11-S12-H34 177°; C11-N13-C14-C15 93°; C2 on C3 equatorial; C5 on C4 equatorial; C7 on C6 axial; C11 on C10 equatorial; S21 on C20 equatorial", "delta_e_kcal_per_mol": 0.11}
{"conformer": "4", "shape": "C4-C6-C7-O8 43°; C6-C7-O9-H32 -178°; C6-C10-C11-S12 -89°; C10-C11-S12-H34 179°; C11-N13-C14-C15 64°; C2 on C3 equatorial; C5 on C4 equatorial; C7 on C6 axial; C11 on C10 equatorial; S21 on C20 equatorial", "delta_e_kcal_per_mol": 0.72}
{"conformer": "5", "shape": "C4-C6-C7-O8 48°; C6-C7-O9-H32 -178°; C6-C10-C11-S12 98°; C10-C11-S12-H34 -176°; C11-N13-C14-C15 110°; C2 on C3 equatorial; C5 on C4 equatorial; C7 on C6 axial; C11 on C10 equatorial; S21 on C20 equatorial", "delta_e_kcal_per_mol": 0.93}

**C#C[C@@H]1[C@@H](C)[C@H](C(=O)O)[C@@H](/C(S)=N\c2cnoc2)C[C@H]1S(N)(=O)=O**

{"conformer": "1", "shape": "C4-C6-C7-O8 -72°; C6-C7-O9-H32 -180°; C6-C10-C11-S12 52°; C10-C11-S12-H34 176°; C11-N13-C14-C15 -131°; C2 on C3 equatorial; C5 on C4 equatorial; C7 on C6 equatorial; C11 on C10 equatorial; S21 on C20 equatorial", "delta_e_kcal_per_mol": 0.00}
{"conformer": "2", "shape": "C4-C6-C7-O8 -74°; C6-C7-O9-H32 -180°; C6-C10-C11-S12 52°; C10-C11-S12-H34 176°; C11-N13-C14-C15 -131°; C2 on C3 equatorial; C5 on C4 equatorial; C7 on C6 equatorial; C11 on C10 equatorial; S21 on C20 equatorial", "delta_e_kcal_per_mol": 1.53}
{"conformer": "3", "shape": "C4-C6-C7-O8 -68°; C6-C7-O9-H32 180°; C6-C10-C11-S12 56°; C10-C11-S12-H34 0°; C11-N13-C14-C15 -129°; C2 on C3 equatorial; C5 on C4 equatorial; C7 on C6 equatorial; C11 on C10 equatorial; S21 on C20 equatorial", "delta_e_kcal_per_mol": 1.69}
{"conformer": "4", "shape": "C4-C6-C7-O8 105°; C6-C7-O9-H32 179°; C6-C10-C11-S12 49°; C10-C11-S12-H34 176°; C11-N13-C14-C15 131°; C2 on C3 equatorial; C5 on C4 equatorial; C7 on C6 equatorial; C11 on C10 equatorial; S21 on C20 equatorial", "delta_e_kcal_per_mol": 1.76}